Molecules relaxed and distorted, calculated positions (Å). Atoms in the order of the SMILES, hydrogens last

## C=CC[C@H](C=O)/C=C/C(C)C

220.8 kcal/mol higher:
27
positions
C -1.495 3.235 2.591
C -0.381 2.787 2.352
C 0.048 2.203 0.845
C 0.449 0.644 1.009
C 1.607 0.492 1.802
O 2.478 1.383 2.047
C 0.533 0.013 -0.230
C -0.175 -1.068 -0.514
C 0.096 -1.878 -1.956
C -1.356 -1.804 -2.506
C 0.564 -3.325 -1.791
H -1.524 3.704 3.560
H -2.306 3.170 1.895
H 0.514 2.945 2.924
H -0.660 2.251 0.208
H 0.667 2.714 0.588
H -0.450 0.285 1.588
H 1.889 -0.564 2.189
H 1.299 0.534 -0.899
H -0.835 -1.440 0.055
H 0.664 -1.312 -2.350
H -1.933 -2.279 -1.874
H -1.550 -0.777 -2.752
H -1.170 -2.224 -3.919
H 1.434 -3.164 -1.169
H -0.181 -3.634 -0.961
H 0.692 -3.611 -2.591

Relaxed:
27
positions
C -1.439 3.319 2.605
C -0.231 2.871 2.261
C 0.069 2.213 0.951
C 0.435 0.734 1.104
C 1.738 0.535 1.850
O 2.532 1.411 2.089
C 0.582 0.046 -0.226
C -0.068 -1.062 -0.583
C 0.076 -1.754 -1.904
C -1.247 -1.732 -2.664
C 0.552 -3.191 -1.702
H -1.616 3.781 3.565
H -2.279 3.239 1.928
H 0.595 2.967 2.956
H -0.798 2.287 0.295
H 0.903 2.721 0.463
H -0.340 0.212 1.674
H 1.948 -0.511 2.138
H 1.283 0.502 -0.921
H -0.769 -1.511 0.118
H 0.827 -1.215 -2.489
H -2.024 -2.243 -2.092
H -1.580 -0.711 -2.846
H -1.151 -2.239 -3.623
H 1.509 -3.222 -1.182
H -0.173 -3.750 -1.108
H 0.663 -3.700 -2.660

## CN(C)CC(=O)/C=C/c1ccc(Cl)cc1

258.6 kcal/mol higher:
29
positions
C -0.273 -1.813 2.631
N 0.720 -1.104 2.647
C 1.241 -1.106 3.839
C 1.689 -1.772 1.634
C 1.419 -1.594 0.055
O 1.525 -2.537 -0.606
C 0.581 -0.288 -0.252
C 0.247 -0.199 -1.580
C -0.555 0.907 -2.097
C -0.816 0.659 -3.405
C -1.467 2.150 -3.924
C -1.643 3.078 -3.208
Cl -2.577 4.467 -3.855
C -1.402 3.322 -1.830
C -0.688 2.269 -1.240
H -0.263 -2.920 2.863
H -0.740 -2.055 1.457
H -1.313 -1.700 3.024
H 1.422 -1.995 4.257
H 0.280 -0.570 4.655
H 1.952 -0.392 3.887
H 2.705 -1.153 1.921
H 2.024 -2.708 1.749
H 0.329 0.338 0.602
H 0.345 -0.916 -2.169
H -0.578 0.003 -4.086
H -1.744 2.017 -5.067
H -1.715 4.019 -1.372
H -0.505 2.075 -0.247

Relaxed:
29
positions
C -0.493 -2.042 2.494
N 0.690 -1.196 2.527
C 1.209 -1.107 3.880
C 1.703 -1.716 1.628
C 1.308 -1.602 0.166
O 1.592 -2.487 -0.619
C 0.614 -0.359 -0.240
C 0.227 -0.189 -1.514
C -0.461 0.974 -2.068
C -0.794 0.976 -3.425
C -1.453 2.053 -4.006
C -1.784 3.143 -3.216
Cl -2.608 4.490 -3.921
C -1.463 3.172 -1.862
C -0.806 2.091 -1.297
H -0.273 -3.070 2.819
H -0.896 -2.083 1.483
H -1.255 -1.625 3.150
H 1.512 -2.088 4.278
H 0.442 -0.696 4.536
H 2.072 -0.445 3.901
H 2.616 -1.125 1.755
H 1.956 -2.768 1.824
H 0.431 0.370 0.535
H 0.446 -0.996 -2.205
H -0.533 0.122 -4.035
H -1.708 2.048 -5.054
H -1.729 4.033 -1.266
H -0.560 2.120 -0.245

## NC(=O)CBCc1ccccc1

Relaxed:
24
positions
N -1.815 3.478 -0.624
C -1.011 2.418 -0.922
O -1.286 1.644 -1.823
C 0.171 2.231 -0.014
B -0.023 1.123 1.095
C -1.043 -0.051 0.984
C -0.111 -1.122 0.442
C 0.575 -1.976 1.309
C 1.447 -2.939 0.814
C 1.657 -3.051 -0.556
C 0.993 -2.193 -1.426
C 0.120 -1.229 -0.933
H -2.580 3.668 -1.245
H -1.513 4.196 0.004
H 1.006 1.872 -0.626
H 0.500 3.168 0.438
H 0.741 1.133 2.014
H -1.437 -0.371 1.947
H -1.859 0.120 0.285
H 0.413 -1.892 2.376
H 1.961 -3.601 1.498
H 2.332 -3.801 -0.942
H 1.153 -2.272 -2.492
H -0.390 -0.551 -1.605

7.9 kcal/mol higher:
24
positions
N -1.829 3.503 -0.633
C -1.009 2.434 -0.897
O -1.287 1.654 -1.828
C 0.124 2.251 -0.023
B -0.027 1.139 1.096
C -1.040 -0.090 0.960
C -0.122 -1.138 0.434
C 0.545 -1.990 1.296
C 1.418 -2.913 0.840
C 1.685 -3.066 -0.538
C 1.004 -2.208 -1.383
C 0.129 -1.217 -0.935
H -2.554 3.693 -1.281
H -1.508 4.222 -0.009
H 1.017 1.900 -0.637
H 0.511 3.161 0.458
H 0.776 1.101 1.998
H -1.440 -0.352 1.973
H -1.848 0.114 0.272
H 0.386 -1.887 2.372
H 1.946 -3.599 1.485
H 2.364 -3.803 -0.949
H 1.149 -2.266 -2.500
H -0.413 -0.539 -1.601